## Conformers (computed, gas phase, atoms numbered as in the SMILES, hydrogens last, from a machine-learned potential, ±0.1 kcal/mol)

### N#CC/C=C/C=C/C=C\c1ccccc1

conformer: shape, energy above the lowest (kcal/mol)
1: C2-C3-C4-C5 1°; C4-C5-C6-C7 -179°; C6-C7-C8-C9 177°; C8-C9-C10-C11 141°, 0.00
2: C2-C3-C4-C5 124°; C4-C5-C6-C7 -180°; C6-C7-C8-C9 176°; C8-C9-C10-C11 142°, 0.68
3: C2-C3-C4-C5 -121°; C4-C5-C6-C7 -180°; C6-C7-C8-C9 177°; C8-C9-C10-C11 -41°, 0.73
4: C2-C3-C4-C5 0°; C4-C5-C6-C7 27°; C6-C7-C8-C9 -176°; C8-C9-C10-C11 41°, 2.96

### N#CC/C=C/C=C\C=C\c1ccccc1

1: C2-C3-C4-C5 124°; C4-C5-C6-C7 -179°; C6-C7-C8-C9 179°; C8-C9-C10-C11 -3°, 0.00
2: C2-C3-C4-C5 -122°; C4-C5-C6-C7 -179°; C6-C7-C8-C9 179°; C8-C9-C10-C11 177°, 0.01
3: C2-C3-C4-C5 118°; C4-C5-C6-C7 44°; C6-C7-C8-C9 -174°; C8-C9-C10-C11 -6°, 2.19
4: C2-C3-C4-C5 0°; C4-C5-C6-C7 -41°; C6-C7-C8-C9 173°; C8-C9-C10-C11 167°, 2.26
5: C2-C3-C4-C5 -11°; C4-C5-C6-C7 -171°; C6-C7-C8-C9 36°; C8-C9-C10-C11 157°, 2.39

### N#CC/C=C/C=C/C=C\c1ccco1

1: C2-C3-C4-C5 0°; C4-C5-C6-C7 -180°; C6-C7-C8-C9 -180°; C8-C9-C10-C11 180°, 0.00
2: C2-C3-C4-C5 123°; C4-C5-C6-C7 180°; C6-C7-C8-C9 180°; C8-C9-C10-C11 -179°, 0.70
3: C2-C3-C4-C5 122°; C4-C5-C6-C7 180°; C6-C7-C8-C9 -174°; C8-C9-C10-C11 24°, 2.02
4: C2-C3-C4-C5 0°; C4-C5-C6-C7 -29°; C6-C7-C8-C9 180°; C8-C9-C10-C11 179°, 3.10
5: C2-C3-C4-C5 -123°; C4-C5-C6-C7 -30°; C6-C7-C8-C9 180°; C8-C9-C10-C11 180°, 3.67

### N#CC/C=C/C=C\C=C/c1ccco1

1: C2-C3-C4-C5 0°; C4-C5-C6-C7 -180°; C6-C7-C8-C9 -180°; C8-C9-C10-C11 -180°, 0.00
2: C2-C3-C4-C5 121°; C4-C5-C6-C7 180°; C6-C7-C8-C9 179°; C8-C9-C10-C11 180°, 0.95
3: C2-C3-C4-C5 1°; C4-C5-C6-C7 -178°; C6-C7-C8-C9 -171°; C8-C9-C10-C11 25°, 1.00
4: C2-C3-C4-C5 126°; C4-C5-C6-C7 -178°; C6-C7-C8-C9 -171°; C8-C9-C10-C11 24°, 1.88
5: C2-C3-C4-C5 121°; C4-C5-C6-C7 179°; C6-C7-C8-C9 171°; C8-C9-C10-C11 -24°, 1.89

### N#CC/C=C/C=C/C=C/c1ccncc1

1: C2-C3-C4-C5 0°; C4-C5-C6-C7 -180°; C6-C7-C8-C9 180°; C8-C9-C10-C11 -179°, 0.00
2: C2-C3-C4-C5 124°; C4-C5-C6-C7 -179°; C6-C7-C8-C9 -180°; C8-C9-C10-C11 -180°, 0.86
3: C2-C3-C4-C5 0°; C4-C5-C6-C7 29°; C6-C7-C8-C9 -179°; C8-C9-C10-C11 2°, 3.20

### N#CC/C=C/C=C\C=C/c1ccncc1

1: C2-C3-C4-C5 0°; C4-C5-C6-C7 180°; C6-C7-C8-C9 173°; C8-C9-C10-C11 -40°, 0.00
2: C2-C3-C4-C5 123°; C4-C5-C6-C7 -179°; C6-C7-C8-C9 -173°; C8-C9-C10-C11 40°, 1.10
3: C2-C3-C4-C5 123°; C4-C5-C6-C7 179°; C6-C7-C8-C9 173°; C8-C9-C10-C11 -40°, 1.11
4: C2-C3-C4-C5 5°; C4-C5-C6-C7 -163°; C6-C7-C8-C9 47°; C8-C9-C10-C11 -135°, 1.23